Proton affinities (calculated, gas phase, 298.15 K, ±2 kJ/mol)

**CS(=O)(=O)N1CCC(Cl)CC1**

ion formed: atom | proton affinity (kJ/mol)
CS(=O)(=[OH+])N1CCC(Cl)CC1: O | 821

**C=CCCC(N)(N)C#N**

C=CCCC(N)([NH3+])C#N: N | 896
C=CCCC(N)(N)C#[NH+]: N | 815

**CNc1cc([Si](C)(C)C)cnn1**

CNc1cc([Si](C)(C)C)cn[nH+]1: N | 991
CNc1cc([Si](C)(C)C)c[nH+]n1: N | 990
C[NH2+]c1cc([Si](C)(C)C)cnn1: N | 895

**C=CC(OC(C)=O)C1CCC1**

C=CC(OC(C)=[OH+])C1CCC1: O | 853
C=CC([OH+]C(C)=O)C1CCC1: O | 782

**Cc1nc(N(C)C)[nH]c1C(Br)Br**

Cc1[nH+]c(N(C)C)[nH]c1C(Br)Br: N | 982
Cc1nc([NH+](C)C)[nH]c1C(Br)Br: N | 893

**NCc1cccc(NCC(F)(F)F)c1**

[NH3+]Cc1cccc(NCC(F)(F)F)c1: N | 935
NCc1cccc([NH2+]CC(F)(F)F)c1: N | 893

**C=CCC(=O)OC=C**

C=CCC(=[OH+])OC=C: O | 831

**CSc1cocc1C(F)(F)F**

C[SH+]c1cocc1C(F)(F)F: S | 810